# Conformers (calculated, isolated molecules, atoms numbered as in the SMILES, hydrogens last, from a machine-learned potential, ±0.4 kJ/mol)

## CO[C@@]1(O)CCC[C@H](NC(=O)c2ncc[nH]2)CO1

| conformer | shape | relative energy (kJ/mol) |
| --- | --- | --- |
| 1 | C1-O2-C3-O4 65°; O2-C3-O4-H22 -74°; C7-C8-N9-C10 156°; C8-N9-C10-O11 0°; N9-C10-C12-N13 0° | 0.00 |
| 2 | C1-O2-C3-O4 65°; O2-C3-O4-H22 66°; C7-C8-N9-C10 154°; C8-N9-C10-O11 -1°; N9-C10-C12-N13 -1° | 2.03 |
| 3 | C1-O2-C3-O4 -59°; O2-C3-O4-H22 -59°; C7-C8-N9-C10 153°; C8-N9-C10-O11 -2°; N9-C10-C12-N13 -2° | 4.07 |
| 4 | C1-O2-C3-O4 55°; O2-C3-O4-H22 -105°; C7-C8-N9-C10 171°; C8-N9-C10-O11 2°; N9-C10-C12-N13 1° | 7.36 |
| 5 | C1-O2-C3-O4 175°; O2-C3-O4-H22 -46°; C7-C8-N9-C10 156°; C8-N9-C10-O11 -1°; N9-C10-C12-N13 0° | 11.84 |

## CO[C@@]1(O)CN(C(F)(F)F)[C@@](C)(Cl)[C@@H]1C

| conformer | shape | relative energy (kJ/mol) |
| --- | --- | --- |
| 1 | C1-O2-C3-O4 -60°; O2-C3-O4-H19 -61°; C5-N6-C7-F8 -68° | 0.00 |
| 2 | C1-O2-C3-O4 -60°; O2-C3-O4-H19 -61°; C5-N6-C7-F8 68° | 3.62 |
| 3 | C1-O2-C3-O4 -60°; O2-C3-O4-H19 95°; C5-N6-C7-F8 61° | 7.48 |
| 4 | C1-O2-C3-O4 167°; O2-C3-O4-H19 46°; C5-N6-C7-F8 64° | 13.04 |
| 5 | C1-O2-C3-O4 -61°; O2-C3-O4-H19 80°; C5-N6-C7-F8 67° | 13.32 |

## CO[C@@]1(O)CN(C(F)(F)F)[C@](C)(Cl)[C@@H]1C

| conformer | shape | relative energy (kJ/mol) |
| --- | --- | --- |
| 1 | C1-O2-C3-O4 -53°; O2-C3-O4-H19 -174°; C5-N6-C7-F8 50° | 0.00 |
| 2 | C1-O2-C3-O4 63°; O2-C3-O4-H19 59°; C5-N6-C7-F8 -61° | 4.12 |
| 3 | C1-O2-C3-O4 -57°; O2-C3-O4-H19 -164°; C5-N6-C7-F8 -155° | 5.37 |
| 4 | C1-O2-C3-O4 -172°; O2-C3-O4-H19 37°; C5-N6-C7-F8 58° | 14.78 |